# Bonds broken and formed, computed (isolated molecules, 298.15 K, bond dissociation enthalpies in kJ/mol, from a machine-learned potential, ±2 kJ/mol)

C=CCC=C[N+](=O)[O-] + C → C=C(C)CC=C[N+](=O)[O-] + [H][H]; broken C-H in C=CCC=C[N+](=O)[O-] 454.3, C-H in C 438.0; formed C-C in C=C(C)CC=C[N+](=O)[O-] 419.0, H-H in [H][H] 435.4; ΔH 892.3 - 854.4 = 37.9 kJ/mol

C#CCNC(=O)CC + O → C#CCNC(=O)CCO + [H][H]; broken C-H in C#CCNC(=O)CC 424.3, O-H in O 496.4; formed C-O in C#CCNC(=O)CCO 405.7, H-H in [H][H] 435.4; ΔH 920.7 - 841.1 = 79.6 kJ/mol